Electron affinities of radicals (calculated, isolated molecules, 298.15 K, ±2 kJ/mol)

radical: anion; electron affinity (kJ/mol)
[C]#Cc1cccnc1CO: [C-]#Cc1cccnc1CO; 349.2
C#Cc1cccnc1C[O]: C#Cc1cccnc1C[O-]; 201.0
COC1C[CH]C(=O)C(C#N)C1: COC1C[CH-]C(=O)C(C#N)C1; 208.3
COC1CCC(=O)[C](C#N)C1: COC1CCC(=O)[C-](C#N)C1; 260.5
[O]OCC=CCS: [O-]OCC=CCS; 145.9
OOCC=CC[S]: OOCC=CC[S-]; 257.2
C=CCN(C)C(=O)[CH]S(C)(=O)=O: C=CCN(C)C(=O)[CH-]S(C)(=O)=O; 285.3
[CH2]S(=O)(=O)CC(=O)N(C)CC=C: C=CCN(C)C(=O)CS([CH2-])(=O)=O; 232.7
[CH2]S(=O)(=O)OC(C)N(C)C: [CH2-]S(=O)(=O)OC(C)N(C)C; 232.2
[CH2]S(=O)(=O)N1C=CNC=C1: [CH2-]S(=O)(=O)N1C=CNC=C1; 197.5
CS(=O)(=O)N1C=C[N]C=C1: CS(=O)(=O)N1C=C[N-]C=C1; 159.3
CSc1cccc(C(=O)[CH]C(C)=O)c1: CSc1cccc(C(=O)[CH-]C(C)=O)c1; 290.8
[CH2]C(=O)CC(=O)c1cccc(SC)c1: [CH2-]C(=O)CC(=O)c1cccc(SC)c1; 240.1
[CH2]C(=O)N(C)COC(F)(F)F: [CH2-]C(=O)N(C)COC(F)(F)F; 208.1